Calculated positions (Å) and forces (eV/Å, ±0.009), a distorted molecule. Atoms in the order of the SMILES, hydrogens last

# C=Cc1ccc(CC#N)o1

Energy above the relaxed shape: 8.554 eV

C1: at (-0.839, -1.845, -2.415); force (0.193, 2.108, -1.268)
C2: at (0.376, -1.314, -1.967); force (-3.175, -3.894, -3.895)
C3: at (0.707, -0.710, -0.858); force (-0.881, 5.164, 8.010)
C4: at (1.808, -0.300, -0.106); force (0.394, 2.345, 0.216)
C5: at (1.436, 0.608, 0.957); force (-8.149, -5.130, -6.922)
C6: at (-0.342, 0.480, 1.053); force (15.030, -2.287, -5.949)
C7: at (-0.972, 1.121, 2.048); force (-8.394, -3.977, 1.933)
C8: at (-0.973, 2.470, 2.289); force (2.324, -15.719, 2.699)
N9: at (-1.117, 3.469, 2.037); force (-2.377, 19.641, -3.642)
O10: at (-0.365, -0.156, -0.119); force (-5.737, -0.790, -0.615)
H11: at (-1.017, -2.183, -3.437); force (1.361, -0.764, 0.115)
H12: at (-1.813, -1.401, -2.253); force (0.093, 0.111, 1.631)
H13: at (1.258, -1.653, -2.391); force (1.468, -0.833, -1.527)
H14: at (2.783, -0.350, -0.584); force (0.126, -0.273, 0.689)
H15: at (1.885, 0.883, 1.717); force (4.891, 2.859, 6.799)
H16: at (-1.053, 0.549, 2.968); force (0.599, -0.310, 0.249)
H17: at (-2.192, 0.712, 1.602); force (2.233, 1.747, 1.477)

Bond to hydrogen, length, relaxed length, force on H away from its neighbour:
C1–H11 1.091 1.079 -0.093
C1–H12 1.083 1.081 0.206
C2–H13 1.036 1.081 2.148
C4–H14 1.087 1.075 -0.177
C5–H15 0.925 1.075 8.814
C7–H16 1.086 1.090 0.329
C7–H17 1.362 1.089 -3.009